Conformers, computed (gas phase, atoms numbered as in the SMILES, hydrogens last, ±0.4 kJ/mol):

**C#C[C@@H]1CCC[C@@H]2CCCC[C@H]2C1**

conformer  shape                                       ΔE (kJ/mol)
1          C6 on C7 equatorial; C13 on C12 equatorial  0.0
2          C6 on C7 equatorial; C13 on C12 equatorial  1.4
3          C6 on C7 equatorial; C13 on C12 equatorial  3.4
4          C6 on C7 equatorial; C13 on C12 equatorial  13.3
5          differs in other angles                     21.4

**C#C[C@@H]1CCC[C@H]2CCCC[C@@H]2C1**

conformer  shape                                       ΔE (kJ/mol)
1          C6 on C7 equatorial; C13 on C12 equatorial  0.0
2          C6 on C7 equatorial; C13 on C12 equatorial  0.2
3          differs in other angles                     19.1
4          differs in other angles                     22.0
5          differs in other angles                     25.6